Vibrations, calculated (isolated molecules, harmonic):

**C=C(/C=C\CCO)C(C)=O, C8H12O2**

Harmonic vibrations (cm^-1): 49, 59, 78, 130, 149, 169, 196, 275, 335, 346, 422, 424, 508, 517, 538, 612, 660, 714, 781, 788, 854, 907, 948, 962, 988, 999, 1012, 1050, 1091, 1112, 1151, 1199, 1232, 1276, 1330, 1348, 1388, 1400, 1415, 1428, 1455, 1480, 1486, 1488, 1516, 1666, 1703, 1730, 3005, 3050, 3052, 3100, 3111, 3125, 3144, 3156, 3166, 3167, 3248, 3765
Zero-point energy: 487 kJ/mol
Entropy at 298.15 K (vibrations below 60 cm^-1 counted as 60): 435.3 J/(mol K)
Rotational constants (GHz): 1.914, 0.971, 0.813

**Oc1cccc(/C=C/CBr)c1, C9H9BrO**

Harmonic vibrations (cm^-1): 23, 48, 98, 133, 227, 241, 284, 314, 343, 401, 455, 472, 535, 580, 605, 647, 697, 768, 794, 840, 867, 894, 907, 981, 989, 996, 1015, 1085, 1103, 1164, 1176, 1198, 1204, 1233, 1286, 1329, 1343, 1355, 1366, 1485, 1494, 1540, 1645, 1656, 1701, 3102, 3145, 3164, 3169, 3180, 3183, 3199, 3215, 3842
Zero-point energy: 411 kJ/mol
Entropy at 298.15 K (vibrations below 60 cm^-1 counted as 60): 434.8 J/(mol K)
Rotational constants (GHz): 2.031, 0.254, 0.232

**Oc1cccc(/C=C\CBr)c1, C9H9BrO**

Harmonic vibrations (cm^-1): 39, 54, 123, 132, 229, 247, 302, 369, 401, 431, 468, 473, 536, 566, 628, 673, 710, 753, 779, 816, 891, 903, 921, 961, 989, 996, 1015, 1044, 1098, 1165, 1176, 1193, 1210, 1240, 1272, 1294, 1348, 1360, 1437, 1484, 1495, 1540, 1644, 1655, 1686, 3112, 3154, 3168, 3175, 3183, 3189, 3198, 3214, 3832
Zero-point energy: 413 kJ/mol
Entropy at 298.15 K (vibrations below 60 cm^-1 counted as 60): 427.4 J/(mol K)
Rotational constants (GHz): 1.439, 0.416, 0.332

**C1CC[C@@H]2C[C@@H]3OCC[C@@H]3CC[C@@H]2C1, C13H22O**

Harmonic vibrations (cm^-1): 50, 103, 122, 181, 195, 252, 269, 279, 308, 326, 359, 394, 426, 463, 521, 527, 580, 608, 616, 684, 721, 784, 825, 836, 862, 888, 902, 928, 932, 958, 970, 979, 990, 996, 1033, 1046, 1062, 1078, 1096, 1107, 1114, 1117, 1133, 1138, 1158, 1190, 1211, 1223, 1235, 1240, 1257, 1261, 1288, 1292, 1306, 1310, 1324, 1341, 1345, 1350, 1362, 1365, 1372, 1378, 1388, 1390, 1393, 1395, 1412, 1420, 1422, 1482, 1488, 1492, 1493, 1495, 1501, 1509, 1523, 1526, 2971, 2985, 2986, 3009, 3012, 3017, 3019, 3024, 3030, 3035, 3037, 3048, 3050, 3060, 3063, 3066, 3072, 3079, 3082, 3092, 3111, 3119
Zero-point energy: 878 kJ/mol
Entropy at 298.15 K (vibrations below 60 cm^-1 counted as 60): 444.8 J/(mol K)
Rotational constants (GHz): 1.615, 0.425, 0.377

**NC[C@@H]1CC[C@@H](Oc2cccnc2B(O)OB(O)O)[C@H](C(=O)O)N1, C12H19B2N3O7**

Harmonic vibrations (cm^-1): 13, 26, 40, 45, 49, 58, 59, 84, 97, 111, 113, 146, 148, 172, 219, 233, 237, 255, 278, 289, 297, 342, 360, 371, 394, 424, 438, 476, 487, 515, 531, 536, 559, 592, 626, 631, 638, 648, 660, 670, 702, 720, 723, 735, 756, 787, 795, 812, 822, 855, 869, 880, 891, 908, 925, 937, 976, 993, 1004, 1012, 1022, 1028, 1075, 1083, 1092, 1102, 1113, 1120, 1149, 1154, 1165, 1172, 1186, 1219, 1228, 1245, 1253, 1260, 1275, 1288, 1307, 1334, 1347, 1350, 1357, 1371, 1387, 1396, 1398, 1407, 1419, 1425, 1433, 1476, 1485, 1486, 1496, 1498, 1502, 1512, 1607, 1628, 1666, 1819, 3022, 3043, 3045, 3050, 3056, 3058, 3086, 3098, 3107, 3178, 3201, 3222, 3498, 3520, 3605, 3745, 3766, 3822, 3892
Zero-point energy: 905 kJ/mol
Entropy at 298.15 K (vibrations below 60 cm^-1 counted as 60): 673.0 J/(mol K)
Rotational constants (GHz): 0.307, 0.145, 0.119

**NC[C@@H]1CC[C@H](Oc2cccnc2B(O)OB(O)O)[C@H](C(=O)O)N1, C12H19B2N3O7**

Harmonic vibrations (cm^-1): 11, 29, 41, 48, 57, 64, 80, 102, 108, 126, 132, 138, 168, 178, 199, 216, 254, 260, 273, 302, 330, 336, 370, 393, 411, 416, 438, 476, 478, 517, 527, 533, 538, 555, 568, 589, 624, 647, 658, 681, 685, 705, 722, 770, 782, 787, 816, 849, 864, 874, 879, 896, 908, 921, 940, 940, 957, 972, 995, 1024, 1027, 1062, 1078, 1092, 1100, 1109, 1121, 1135, 1147, 1156, 1168, 1197, 1213, 1228, 1234, 1237, 1251, 1268, 1281, 1298, 1307, 1317, 1342, 1346, 1357, 1381, 1383, 1388, 1403, 1412, 1419, 1442, 1447, 1480, 1483, 1490, 1492, 1498, 1502, 1527, 1612, 1632, 1649, 1820, 2954, 3018, 3032, 3037, 3057, 3070, 3072, 3086, 3094, 3188, 3206, 3220, 3454, 3492, 3509, 3598, 3762, 3822, 3898
Zero-point energy: 905 kJ/mol
Entropy at 298.15 K (vibrations below 60 cm^-1 counted as 60): 663.7 J/(mol K)
Rotational constants (GHz): 0.317, 0.155, 0.133